# Electron affinities of radicals (calculated, isolated molecules, 298.15 K, machine-learned potential, ±2 kJ/mol)

radical: anion, electron affinity (kJ/mol)
[CH2]C(=O)OCCCC(=O)O: [CH2-]C(=O)OCCCC(=O)O, 255
CC(=O)OCC[CH]C(=O)O: CC(=O)OCC[CH-]C(=O)O, 181
CC(=O)OCCCC([O])=O: CC(=O)OCCCC(=O)[O-], 341
[CH2]C(=O)OCCCCO: [CH2-]C(=O)OCCCCO, 199
CC(=O)OCCCC[O]: CC(=O)OCCCC[O-], 200